## Calculated proton affinities (isolated molecules, 298.15 K, ±0.02 eV)

### CC(=O)CCC(=O)S

ion formed,atom,proton affinity (eV)
CC(=[OH+])CCC(=O)S,O,9.131
CC(=O)CCC(=[OH+])S,O,9.118
CC(=O)CCC(=O)[SH2+],S,8.185

### CC(C)(C)CC(=O)S

ion formed,atom,proton affinity (eV)
CC(C)(C)CC(=[OH+])S,O,8.576

### CC(C)CC(=O)S

ion formed,atom,proton affinity (eV)
CC(C)CC(=[OH+])S,O,8.504